**Computed isomers (isolated molecules, 298.15 K, machine-learned potential, ±0.9 kJ/mol)**

C7H15OPS:

| isomer | relative enthalpy (kJ/mol) |
| --- | --- |
| CSC[P@](C)[C@@H]1CCOC1 | 0 |
| CSC[P@](C)[C@H]1CCOC1 | 0 |

C7H7BClNO3:

| isomer | relative enthalpy (kJ/mol) |
| --- | --- |
| O/N=C\c1ccc(B(O)O)c(Cl)c1 | 0 |
| O/N=C/c1ccc(B(O)O)c(Cl)c1 | 17 |